# Heats of reaction (computed, isolated molecules, 298.15 K, ±0.8 kcal/mol)

reaction: type, ΔH (kcal/mol)
OC=CC(CC1CCC1)=NO + O → O=C(C=CO)CC1CCC1 + NO: reverse of the oxime formation, 7.6
CCC(C)CC(=O)C=CO → O=C(C=CO)CC1CCC1 + [H][H]: reverse of the opening of the four-membered ring with hydrogen, 26.6
O=C(C=CO)CC1(Cl)CO1 + Cl → O=C(C=CO)CC1CO1 + ClCl: reverse of the chlorination of a saturated carbon, 30.6
O=C(C=CO)CC(O)CO → O=C(C=CO)CC1CO1 + O: reverse of the opening of the epoxide with water, 23.8
N#CC(O)(C=CO)CCCO → O=C(C=CO)CCCO + C#N: reverse of the addition of hydrogen cyanide to the carbonyl group, -1.7
O=C(CCCO)CC(O)Br → O=C(C=CO)CCCO + Br: reverse of the addition of hydrogen bromide to the C=C bond, 7.5
O=C(COC(F)(F)F)CC(O)O → O=C(C=CO)COC(F)(F)F + O: reverse of the addition of water to the C=C bond, 4.8
CC(=O)C=CO + COC(F)(F)F → O=C(C=CO)COC(F)(F)F + C: reverse of the exchange of groups with methane, -1.0
O=C(CS)C(Br)C(Br)Oc1ccccc1 → O=C(C=COc1ccccc1)CS + BrBr: reverse of the addition of bromine to the C=C bond, 22.4
O=C(CS)C(O)COc1ccccc1 → O=C(C=COc1ccccc1)CS + O: reverse of the addition of water to the C=C bond, 6.9
CC(=O)C=CS + Cc1ccco1 → O=C(C=CS)Cc1ccco1 + C: reverse of the exchange of groups with methane, -1.1
O=C(Cc1ccco1)CC(S)Br → O=C(C=CS)Cc1ccco1 + Br: reverse of the addition of hydrogen bromide to the C=C bond, 10.1
O=C(CCc1ccccc1)CC(O)[N+](=O)[O-] → O=C(C=C[N+](=O)[O-])CCc1ccccc1 + O: reverse of the addition of water to the C=C bond, 18.2
O=C(C=C[N+](=O)[O-])C(Cl)Cc1ccccc1 + Cl → O=C(C=C[N+](=O)[O-])CCc1ccccc1 + ClCl: reverse of the chlorination of a saturated carbon, 27.7
O=C(CC[SiH3])Cc1ccc(C(F)(F)F)cc1 → O=C(C=C[SiH3])Cc1ccc(C(F)(F)F)cc1 + [H][H]: reverse of the hydrogenation of the C=C bond, 28.0
CCc1ccc(C(F)(F)F)cc1 + O=CC=C[SiH3] → O=C(C=C[SiH3])Cc1ccc(C(F)(F)F)cc1 + C: reverse of the exchange of groups with methane, -8.3
O=C(C=Cc1ccc(Cl)c(Cl)c1)CC1CO1 + Cl → O=C(C=Cc1ccc(Cl)cc1)CC1CO1 + ClCl: reverse of the chlorination of the aromatic ring, 26.9
O=C(CC1CO1)C(Br)Cc1ccc(Cl)cc1 → O=C(C=Cc1ccc(Cl)cc1)CC1CO1 + Br: reverse of the addition of hydrogen bromide to the C=C bond, 12.8
CCF + O=CC=Cc1ccc(F)cc1 → O=C(C=Cc1ccc(F)cc1)CF + C: reverse of the exchange of groups with methane, -4.3
O=C(C=Cc1ccc(F)cc1[N+](=O)[O-])CF + O → O=C(C=Cc1ccc(F)cc1)CF + O[N+](=O)[O-]: reverse of the nitration of the aromatic ring with nitric acid, 23.9
O=[N+]([O-])c1ccc(C=CC(O)CC2CCC2)cc1 → O=C(C=Cc1ccc([N+](=O)[O-])cc1)CC1CCC1 + [H][H]: reverse of the hydrogenation of the C=O bond, 12.9
O=C(C=Cc1ccc([N+](=O)[O-])c(Cl)c1)CC1CCC1 + Cl → O=C(C=Cc1ccc([N+](=O)[O-])cc1)CC1CCC1 + ClCl: reverse of the chlorination of the aromatic ring, 21.9
O=C(CB(O)O)C1CC=CCC1c1ccco1 → O=C(C=Cc1ccco1)CB(O)O + C=CC=C: reverse of the Diels-Alder reaction with 1,3-butadiene, 35.8
ON=C(C=Cc1ccco1)CB(O)O + O → O=C(C=Cc1ccco1)CB(O)O + NO: reverse of the oxime formation, 10.2